**Calculated bond lengths and angles (gas phase, atoms numbered as in the SMILES, hydrogens last)**

**O=C=C(C=O)CO**

bond: length (Å)
- O1=C2: 1.154
- C2=C3: 1.325
- C3-C4: 1.453
- C4=O5: 1.217
- C3-C6: 1.514
- C6-O7: 1.406

angle: value (degrees)
- O1-C2-C3: 179.4
- C2-C3-C4: 119.2
- C2-C3-C6: 122.2
- C4-C3-C6: 118.5
- C3-C4-O5: 121.4
- C3-C6-O7: 111.9

**C=Cc1cc(CN)ccn1**

bond: length (Å)
- C1=C2: 1.335
- C2-C3: 1.470
- C3:C4: 1.396
- C4:C5: 1.390
- C5-C6: 1.506
- C6-N7: 1.458
- C5:C8: 1.390
- C8:C9: 1.391
- C9:N10: 1.330
- N10:C3: 1.343

angle: value (degrees)
- C1-C2-C3: 124.1
- C2-C3-C4: 119.5
- C2-C3-N10: 117.9
- C4-C3-N10: 122.6
- C3-C4-C5: 119.8
- C4-C5-C6: 121.8
- C4-C5-C8: 117.5
- C6-C5-C8: 120.8
- C5-C6-N7: 111.7
- C5-C8-C9: 118.9
- C8-C9-N10: 124.0
- C9-N10-C3: 117.3

**N[C@@H](OC(F)(F)F)c1nccn1/C=C/[C@@H]1CN1**

bond: length (Å)
- N1-C2: 1.407
- C2-O3: 1.479
- O3-C4: 1.333
- C4-F5: 1.334
- C4-F6: 1.354
- C4-F7: 1.320
- C2-C8: 1.498
- C8:N9: 1.310
- N9:C10: 1.375
- C10:C11: 1.363
- C11:N12: 1.380
- N12-C13: 1.408
- C13=C14: 1.334
- C14-C15: 1.479
- C15-C16: 1.475
- C16-N17: 1.475
- N12:C8: 1.368
- N17-C15: 1.479

angle: value (degrees)
- N1-C2-O3: 111.4
- N1-C2-C8: 110.9
- O3-C2-C8: 104.8
- C2-O3-C4: 115.1
- O3-C4-F5: 113.8
- O3-C4-F6: 111.9
- O3-C4-F7: 109.0
- F5-C4-F6: 105.7
- F5-C4-F7: 108.7
- F6-C4-F7: 107.5
- C2-C8-N9: 123.2
- C2-C8-N12: 124.7
- N9-C8-N12: 112.1
- C8-N9-C10: 105.4

**N[C@@H](OC(F)(F)F)c1nccn1/C=C\[C@H]1CN1**

bond: length (Å)
- N1-C2: 1.411
- C2-O3: 1.482
- O3-C4: 1.331
- C4-F5: 1.343
- C4-F6: 1.345
- C4-F7: 1.321
- C2-C8: 1.493
- C8:N9: 1.311
- N9:C10: 1.372
- C10:C11: 1.366
- C11:N12: 1.378
- N12-C13: 1.417
- C13=C14: 1.334
- C14-C15: 1.469
- C15-C16: 1.486
- C16-N17: 1.464
- N12:C8: 1.366
- N17-C15: 1.474

angle: value (degrees)
- N1-C2-O3: 109.4
- N1-C2-C8: 109.1
- O3-C2-C8: 109.1
- C2-O3-C4: 116.2
- O3-C4-F5: 113.1
- O3-C4-F6: 112.7
- O3-C4-F7: 109.0
- F5-C4-F6: 105.8
- F5-C4-F7: 108.0
- F6-C4-F7: 107.9
- C2-C8-N9: 122.9
- C2-C8-N12: 124.9
- N9-C8-N12: 112.1
- C8-N9-C10: 105.4

**CNc1cnc(C(=O)Oc2ccco2)cn1**

bond: length (Å)
- C1-N2: 1.448
- N2-C3: 1.353
- C3:C4: 1.421
- C4:N5: 1.310
- N5:C6: 1.348
- C6-C7: 1.479
- C7=O8: 1.203
- C7-O9: 1.354
- O9-C10: 1.354
- C10:C11: 1.356
- C11:C12: 1.437
- C12:C13: 1.351
- C13:O14: 1.368
- C6:C15: 1.384
- C15:N16: 1.337
- N16:C3: 1.332
- O14:C10: 1.346

angle: value (degrees)
- C1-N2-C3: 121.8
- N2-C3-C4: 120.6
- N2-C3-N16: 118.2
- C4-C3-N16: 121.2
- C3-C4-N5: 122.1
- C4-N5-C6: 116.6
- N5-C6-C7: 120.0
- N5-C6-C15: 121.4
- C7-C6-C15: 118.7
- C6-C7-O8: 124.1
- C6-C7-O9: 111.5
- O8-C7-O9: 124.3
- C7-O9-C10: 119.3
- O9-C10-C11: 137.0

**FCSCc1ccc(Cl)cc1**

bond: length (Å)
- F1-C2: 1.386
- C2-S3: 1.779
- S3-C4: 1.821
- C4-C5: 1.497
- C5:C6: 1.396
- C6:C7: 1.387
- C7:C8: 1.391
- C8-Cl9: 1.731
- C8:C10: 1.386
- C10:C11: 1.392
- C11:C5: 1.393

angle: value (degrees)
- F1-C2-S3: 112.1
- C2-S3-C4: 99.2
- S3-C4-C5: 113.6
- C4-C5-C6: 120.8
- C4-C5-C11: 120.4
- C6-C5-C11: 118.8
- C5-C6-C7: 120.9
- C6-C7-C8: 119.1
- C7-C8-Cl9: 119.3
- C7-C8-C10: 121.1
- Cl9-C8-C10: 119.6
- C8-C10-C11: 119.0
- C10-C11-C5: 121.0